Geometry and vibrations, computed (gas phase, Å, at the energy minimum):

C1CC[C@H]2C[C@H]3NCN[C@H]3N[C@@H]2OC1, C10H19N3O

Vibrational wavenumbers, cm⁻¹: 55, 92, 108, 160, 179, 265, 278, 301, 307, 350, 365, 386, 421, 432, 538, 556, 578, 667, 673, 721, 772, 802, 813, 824, 850, 888, 903, 907, 954, 980, 987, 1000, 1007, 1018, 1058, 1082, 1094, 1110, 1115, 1132, 1145, 1151, 1158, 1166, 1208, 1222, 1236, 1255, 1265, 1285, 1304, 1313, 1320, 1326, 1338, 1359, 1368, 1373, 1377, 1397, 1398, 1400, 1411, 1420, 1422, 1466, 1478, 1487, 1491, 1496, 1500, 1506, 1516, 1518, 2996, 3000, 3006, 3009, 3016, 3030, 3031, 3035, 3038, 3056, 3064, 3070, 3079, 3089, 3098, 3132, 3480, 3492, 3524
Zero-point energy: 188.8 kcal/mol
Entropy at 298.15 K (vibrations below 60 cm^-1 counted as 60): 444.6 J/(mol K)
Rotational constants (GHz): 1.682, 0.435, 0.366

33
C10H19N3O
N 3.1813 -0.5903 -1.0861
C 1.6936 -1.2096 0.7059
H -1.1686 0.0427 -1.3197
N 2.4652 -2.3801 0.2929
O -0.4658 1.8513 -0.6451
N 0.8847 0.0116 -1.2721
C -1.9548 -0.1336 1.1972
C -0.3652 0.4300 -0.6835
H -3.7621 2.3800 -0.3553
H -1.8672 2.3451 -2.0836
H 1.9369 -2.8574 -0.4312
H 4.3081 -1.4411 0.4602
H -0.0181 -1.9377 1.8007
C -2.9300 1.6733 -0.3311
H -3.6396 1.1141 1.6112
H 2.8349 -0.9224 -1.9799
C 3.6339 -1.7684 -0.3319
C -2.6782 1.2112 1.1044
H 4.1628 -2.4655 -0.9763
H 1.1146 0.6467 -2.0267
C 2.0046 -0.1052 -0.3518
C -1.7411 2.3682 -0.9953
H -3.2485 0.8137 -0.9248
H 2.2463 0.8430 0.1376
C -0.5043 -0.1081 0.7399
H 0.0313 0.6067 1.3751
C 0.2014 -1.4550 0.8480
H -2.5064 -0.8753 0.6090
H 2.0937 -0.8725 1.6658
H -1.7043 3.4117 -0.6861
H -0.1496 -2.1198 0.0538
H -2.1115 1.9730 1.6459
H -1.9783 -0.4804 2.2328

C[C@]1(CN)S[C@@H](C(=O)O)[C@]2(CCN)[C@H](CCO)[C@@](Br)(C(N)=O)O[C@H]21, C14H24BrN3O5S

Vibrational wavenumbers, cm⁻¹: 38, 53, 61, 68, 69, 77, 85, 100, 110, 116, 125, 135, 144, 157, 172, 182, 190, 219, 233, 247, 251, 252, 262, 278, 291, 297, 309, 327, 333, 364, 369, 390, 401, 442, 457, 463, 482, 536, 555, 565, 576, 609, 632, 642, 662, 671, 703, 723, 740, 760, 781, 823, 833, 837, 855, 883, 904, 908, 926, 936, 942, 980, 994, 1007, 1046, 1066, 1072, 1078, 1091, 1098, 1105, 1107, 1118, 1128, 1136, 1158, 1181, 1182, 1199, 1214, 1223, 1228, 1245, 1281, 1289, 1305, 1328, 1346, 1347, 1359, 1369, 1376, 1386, 1392, 1404, 1408, 1418, 1420, 1424, 1434, 1457, 1461, 1484, 1489, 1495, 1507, 1510, 1520, 1526, 1613, 1654, 1660, 1764, 1797, 2977, 2980, 3004, 3033, 3042, 3047, 3048, 3066, 3080, 3085, 3099, 3102, 3108, 3110, 3115, 3146, 3500, 3504, 3588, 3595, 3602, 3683, 3742, 3756
Zero-point energy: 249.4 kcal/mol
Entropy at 298.15 K (vibrations below 60 cm^-1 counted as 60): 718.3 J/(mol K)
Rotational constants (GHz): 0.254, 0.167, 0.140

48
C14H24BrN3O5S
C 0.2689 -0.3271 1.9324
C 0.4126 -1.3155 -0.0380
H -2.4668 -0.3649 3.8566
H -2.0491 2.3339 -1.6534
N -1.6589 -3.3032 -2.5546
H -2.9157 2.1090 0.5950
C 0.8609 -3.5985 -0.9754
H 1.2294 1.9317 3.5054
H 0.6368 -4.2783 -1.7936
O 2.1406 2.2011 3.3234
O 0.1605 1.4050 -3.4656
H -1.6733 -3.3231 -0.4777
C 1.1816 0.1679 -1.6757
H 0.2214 2.2587 -3.9149
H 1.4786 -1.4707 0.1803
H 3.2398 2.9732 1.8354
C 1.1155 1.4183 -2.5217
O 1.8465 2.3603 -2.3518
H -2.5796 -3.7186 -2.5657
H 2.2204 0.0844 -1.3649
O -0.2816 -1.3919 1.2000
C 0.6851 0.8086 0.9128
H 0.5801 -4.0794 -0.0359
H -1.8567 0.1190 -0.0759
H 2.3436 1.7906 -0.0008
H 1.9303 -3.3983 -0.9599
H -2.0260 -1.7365 -1.1436
H 2.8402 0.6042 1.2017
C -1.1698 0.5650 -0.7984
S 0.7111 -1.3590 -2.6036
H -0.4802 2.6266 -0.9274
C -1.4188 -2.6294 -1.2820
C -1.4167 2.0803 -0.7972
C 0.0698 -2.3044 -1.1338
N -1.8245 -0.5896 3.1192
C 0.2660 0.1457 -0.4364
H -1.9134 -1.4443 2.6025
H -1.4177 0.1633 -1.7792
C 2.2485 2.5388 1.9623
Br 1.7646 -1.0843 2.9888
H 1.5166 3.3107 1.6918
O -0.5013 1.1761 3.6284
C -0.7196 0.1649 2.9868
H -2.0868 3.5044 0.5235
H -0.0010 1.6281 1.1251
C 2.1037 1.3775 0.9813
H -1.6270 -2.6291 -3.3091
N -1.9887 2.4987 0.4835

C[C@]1(CN)S[C@@H](C(=O)O)[C@]2(CCN)[C@@H]1O[C@@](Br)(C(N)=O)[C@@H]2CCO, C14H24BrN3O5S

Vibrational wavenumbers, cm⁻¹: 30, 49, 62, 65, 69, 71, 93, 103, 104, 112, 131, 140, 153, 167, 170, 177, 189, 202, 221, 225, 249, 254, 281, 295, 310, 318, 326, 331, 343, 362, 375, 384, 397, 426, 464, 484, 504, 534, 560, 562, 571, 596, 615, 627, 640, 649, 682, 706, 739, 742, 789, 812, 822, 824, 844, 853, 869, 882, 906, 922, 931, 943, 977, 1010, 1049, 1058, 1064, 1067, 1086, 1095, 1099, 1104, 1127, 1134, 1143, 1155, 1181, 1185, 1209, 1214, 1215, 1229, 1237, 1264, 1294, 1318, 1321, 1348, 1369, 1374, 1375, 1379, 1397, 1403, 1408, 1410, 1411, 1414, 1419, 1426, 1437, 1475, 1484, 1487, 1489, 1492, 1505, 1508, 1514, 1621, 1662, 1676, 1758, 1804, 3029, 3029, 3036, 3041, 3042, 3050, 3052, 3078, 3097, 3101, 3101, 3108, 3111, 3128, 3152, 3173, 3507, 3509, 3601, 3601, 3603, 3742, 3745, 3762
Zero-point energy: 249.5 kcal/mol
Entropy at 298.15 K (vibrations below 60 cm^-1 counted as 60): 717.7 J/(mol K)
Rotational constants (GHz): 0.243, 0.172, 0.153

48
C14H24BrN3O5S
C 2.9675 1.5070 -1.4806
H 2.9034 3.0656 -2.7919
O 1.4631 -0.2481 0.9046
H 1.0475 2.8206 1.1086
C 1.9207 2.6756 0.4835
O 0.3511 -0.5073 -3.1066
C -0.4569 0.3941 -0.2373
H -0.6018 -2.3476 -1.5164
H -0.9746 -3.9237 0.3396
H 1.5702 -1.9162 4.1047
N -3.1952 0.2700 1.8427
H -2.7141 0.1725 2.7260
O -2.6898 -3.0097 1.0393
H 3.7084 1.0820 -0.7974
C -0.8397 0.9664 -1.6186
C -0.6945 -1.0689 0.2448
Br 1.6926 -2.8480 -0.0129
C -1.8096 -3.3253 -0.0270
C 0.5510 -1.9162 2.3557
H -0.8117 2.3661 0.5556
H -2.1337 -2.9415 1.8249
H -2.1585 -1.5827 -1.1989
H -3.0773 1.2359 0.0262
H 2.3184 -1.0049 2.8204
H -3.2464 -0.6413 1.4087
H 3.7886 3.3884 -1.4557
C -1.0543 1.3394 0.8258
H 1.3327 -0.3011 -1.1201
S 0.3576 2.3634 -1.8354
H 2.7691 0.7623 -2.2510
C -1.3007 -2.0688 -0.7278
C 0.6762 -1.3982 0.9244
H -1.8297 1.4131 -1.6065
H -2.3666 -3.9290 -0.7425
H 2.2323 3.6513 0.1127
C 1.0638 0.3857 -0.3125
C -2.5894 1.2909 1.0011
O -1.8076 -0.1024 -3.5249
H -2.8743 2.2592 1.4159
C -0.8366 0.0682 -2.8361
N 3.5500 2.6684 -2.1225
C 1.6691 1.7262 -0.6792
H 2.7232 2.2729 1.1046
N 1.5602 -1.5631 3.1658
H -1.3874 -1.0243 1.0773
H 0.2196 -1.0278 -3.9100
H -0.5807 1.1381 1.7912
O -0.4052 -2.5868 2.7075

CN(C)c1ccc(/N=C/c2cccnc2)cc1S(C)(=O)=O, C15H17N3O2S

Vibrational wavenumbers, cm⁻¹: 26, 34, 43, 60, 84, 91, 122, 125, 157, 169, 206, 218, 239, 254, 257, 268, 292, 295, 329, 350, 354, 394, 399, 423, 454, 477, 503, 518, 532, 551, 579, 618, 628, 665, 698, 719, 748, 761, 790, 822, 855, 873, 929, 940, 946, 966, 979, 979, 982, 985, 1005, 1015, 1043, 1057, 1072, 1077, 1121, 1126, 1154, 1182, 1183, 1192, 1207, 1216, 1237, 1264, 1278, 1295, 1304, 1338, 1346, 1358, 1364, 1397, 1428, 1446, 1453, 1453, 1472, 1474, 1491, 1502, 1508, 1518, 1525, 1532, 1602, 1616, 1637, 1643, 1679, 2972, 2974, 3041, 3059, 3080, 3093, 3129, 3158, 3166, 3177, 3178, 3182, 3195, 3200, 3205, 3211, 3214
Zero-point energy: 189.7 kcal/mol
Entropy at 298.15 K (vibrations below 60 cm^-1 counted as 60): 602.6 J/(mol K)
Rotational constants (GHz): 0.631, 0.122, 0.109

38
C15H17N3O2S
H -2.9318 2.8389 2.3631
C -2.5740 6.1550 1.7661
C -0.9615 4.9910 0.6669
C -0.4430 0.2516 0.7393
N -1.1241 1.3945 1.1977
C -0.0204 0.0998 -0.5813
H 3.3748 -3.0913 0.6058
H 0.0689 -4.5719 0.1600
H 1.5746 -5.3412 -0.3630
H 0.1028 2.6402 0.0809
N -1.5098 6.1711 0.9627
O 2.4258 -1.4462 -2.8795
C -3.1262 4.9902 2.2981
C -0.2461 -0.8004 1.6307
H 0.4471 -3.4320 -2.7209
C -2.5479 3.7747 1.9828
H 0.3339 -2.6477 -4.3320
C 3.0297 -3.1337 -0.4356
H 0.5845 -2.7381 1.9502
C 0.8932 -2.1024 -0.0754
C 0.4244 -1.9474 1.2320
C -1.4323 3.7687 1.1437
C -0.7513 2.5338 0.7568
H 1.4999 -4.5537 1.2138
C 1.1541 -4.4921 0.1737
H -0.0980 5.0169 0.0117
H -3.9914 5.0480 2.9419
H 3.3408 -2.2394 -0.9629
C 0.6332 -1.0597 -0.9811
O 0.4760 0.0039 -3.3345
S 1.0306 -1.1642 -2.7117
H -0.2358 0.8532 -1.3259
H 3.4852 -3.9956 -0.9205
N 1.5731 -3.2742 -0.5021
H -3.0090 7.1191 1.9958
C 0.1091 -2.5592 -3.2710
H -0.9479 -2.3608 -3.1190
H -0.6113 -0.6996 2.6430

CN(C)c1ccc(/N=C\c2cccnc2)cc1S(C)(=O)=O, C15H17N3O2S

Vibrational wavenumbers, cm⁻¹: 18, 29, 40, 66, 87, 93, 111, 134, 163, 178, 213, 229, 249, 255, 258, 288, 298, 308, 329, 342, 394, 400, 407, 437, 455, 475, 494, 524, 542, 550, 592, 627, 631, 686, 704, 720, 737, 765, 787, 809, 848, 864, 908, 936, 951, 957, 967, 974, 980, 987, 989, 1007, 1041, 1061, 1073, 1078, 1121, 1138, 1153, 1181, 1183, 1191, 1209, 1217, 1220, 1237, 1268, 1288, 1303, 1341, 1347, 1362, 1369, 1414, 1430, 1446, 1455, 1461, 1471, 1474, 1490, 1501, 1506, 1508, 1523, 1531, 1603, 1614, 1635, 1644, 1683, 2968, 2972, 3052, 3078, 3093, 3106, 3128, 3158, 3175, 3176, 3178, 3182, 3185, 3192, 3208, 3209, 3213
Zero-point energy: 189.9 kcal/mol
Entropy at 298.15 K (vibrations below 60 cm^-1 counted as 60): 594.5 J/(mol K)
Rotational constants (GHz): 0.465, 0.221, 0.187

38
C15H17N3O2S
C 0.7850 -0.1538 -0.8937
C -1.3832 0.7332 -1.4669
N -2.2792 1.8137 -1.6068
H -1.9430 0.3950 0.9961
C -0.9849 2.4635 3.3040
C -1.9758 2.5407 0.7638
O 2.3944 1.6392 0.0531
C 0.5696 -3.7886 -0.4938
H -1.0176 4.6094 3.2691
C 0.3489 -1.4688 -1.1329
C -1.7421 3.7372 1.4368
H -0.0032 -4.2798 -1.2917
H -0.0986 -3.5784 0.3391
H -2.8434 -0.7092 -2.0625
C -0.9695 -1.6392 -1.5612
H -1.9459 4.6813 0.9479
N -1.2448 1.2998 2.6971
C 2.0813 -2.8296 -2.0846
H 0.3075 1.9227 -0.8557
C -1.8238 -0.5576 -1.7367
H -0.5749 2.3961 4.3030
S 2.3676 0.2214 -0.1719
H 2.8339 -3.5648 -1.8042
H 3.2059 -0.3422 1.9028
O 3.4265 -0.3824 -0.9261
C -2.4921 2.5994 -0.6235
H 1.3351 -4.4877 -0.1603
C -0.0612 0.9312 -1.0760
H 2.1574 -1.6373 1.2357
H -3.1360 3.4522 -0.8313
N 1.2269 -2.5654 -0.9253
C -1.2276 3.7012 2.7244
H 2.5869 -1.9204 -2.3881
C -1.7306 1.3497 1.4584
C 2.2675 -0.5696 1.4010
H 1.4256 -0.1505 1.9475
H -1.3371 -2.6349 -1.7629
H 1.4947 -3.2266 -2.9238